Calculated positions (Å), relaxed molecules. Atoms in the order of the SMILES, hydrogens last

O/C=C\C=N/C1CCC1

Bonds of each atom but hydrogen, with their lengths:
O1: C2 1.350, H10 0.960
C2: O1 1.350, C3 1.343, H11 1.079
C3: C2 1.343, C4 1.455, H12 1.078
C4: C3 1.455, N5 1.279, H13 1.091
N5: C4 1.279, C6 1.446
C6: N5 1.446, C7 1.548, C9 1.539, H14 1.094
C7: C6 1.548, C8 1.543, H15 1.089, H16 1.089
C8: C7 1.543, C9 1.544, H17 1.088, H18 1.087
C9: C6 1.539, C8 1.544, H19 1.087, H20 1.089

atom	x (Å)	y (Å)	z (Å)
O1	2.452	-3.465	0.067
C2	2.473	-2.150	0.373
C3	1.524	-1.235	0.114
C4	0.269	-1.529	-0.561
N5	-0.675	-0.718	-0.857
C6	-0.524	0.672	-0.489
C7	-0.818	1.070	0.978
C8	-1.498	2.346	0.438
C9	-1.653	1.625	-0.919
H10	1.635	-3.684	-0.388
H11	3.388	-1.887	0.881
H12	1.722	-0.228	0.445
H13	0.087	-2.564	-0.854
H14	0.446	1.068	-0.805
H15	0.024	1.169	1.661
H16	-1.548	0.381	1.401
H17	-0.795	3.174	0.376
H18	-2.402	2.684	0.939
H19	-1.518	2.200	-1.832
H20	-2.589	1.071	-0.969

COC(=O)CC(C(=O)O)C(=O)O

Bonds of each atom but hydrogen, with their lengths:
C1: O2 1.434, H13 1.087, H14 1.083, H15 1.087
O2: C1 1.434, C3 1.332
C3: O2 1.332, O4 1.207, C5 1.505
O4: C3 1.207
C5: C3 1.505, C6 1.521, H16 1.086, H17 1.089
C6: C5 1.521, C7 1.539, C10 1.512, H18 1.097
C7: C6 1.539, O8 1.199, O9 1.327
O8: C7 1.199
O9: C7 1.327, H19 0.978
C10: C6 1.512, O11 1.210, O12 1.334
O11: C10 1.210
O12: C10 1.334, H20 0.966

atom	x (Å)	y (Å)	z (Å)
C1	-3.072	1.094	-0.642
O2	-1.864	0.634	-1.264
C3	-0.901	0.283	-0.413
O4	-1.007	0.327	0.789
C5	0.336	-0.191	-1.127
C6	1.470	-0.372	-0.129
C7	1.917	0.999	0.410
O8	1.816	1.974	-0.281
O9	2.474	1.037	1.614
C10	1.177	-1.408	0.932
O11	1.641	-1.412	2.050
O12	0.405	-2.399	0.482
H13	-3.515	0.297	-0.051
H14	-3.726	1.378	-1.457
H15	-2.861	1.945	0.000
H16	0.619	0.549	-1.870
H17	0.107	-1.124	-1.640
H18	2.342	-0.763	-0.668
H19	2.351	0.169	2.047
H20	0.292	-3.016	1.217

CC(=O)C[C@H]1C=COC1

Bonds of each atom but hydrogen, with their lengths:
C1: C2 1.507, H10 1.084, H11 1.090, H12 1.091
C2: C1 1.507, O3 1.212, C4 1.514
O3: C2 1.212
C4: C2 1.514, C5 1.523, H13 1.095, H14 1.095
C5: C4 1.523, C6 1.509, C9 1.538, H15 1.089
C6: C5 1.509, C7 1.331, H16 1.077
C7: C6 1.331, O8 1.362, H17 1.079
O8: C7 1.362, C9 1.448
C9: C5 1.538, O8 1.448, H18 1.086, H19 1.089

atom	x (Å)	y (Å)	z (Å)
C1	1.455	1.417	2.240
C2	0.425	0.510	1.618
O3	-0.157	-0.335	2.264
C4	0.157	0.707	0.141
C5	-0.896	-0.243	-0.413
C6	-1.169	0.013	-1.875
C7	-0.631	-0.977	-2.584
O8	-0.052	-1.966	-1.848
C9	-0.423	-1.705	-0.473
H10	1.546	1.205	3.299
H11	1.173	2.459	2.091
H12	2.418	1.272	1.749
H13	1.100	0.589	-0.403
H14	-0.142	1.749	-0.011
H15	-1.792	-0.170	0.202
H16	-1.647	0.888	-2.282
H17	-0.570	-1.110	-3.653
H18	0.441	-1.914	0.151
H19	-1.230	-2.388	-0.213

O=C[C@H](CCC(=O)O)C1CCC1

Bonds of each atom but hydrogen, with their lengths:
O1: C2 1.207
C2: O1 1.207, C3 1.504, H13 1.109
C3: C2 1.504, C4 1.530, C9 1.520, H14 1.093
C4: C3 1.530, C5 1.519, H15 1.090, H16 1.093
C5: C4 1.519, C6 1.502, H17 1.092, H18 1.091
C6: C5 1.502, O7 1.204, O8 1.349
O7: C6 1.204
O8: C6 1.349, H19 0.965
C9: C3 1.520, C10 1.546, C12 1.546, H20 1.094
C10: C9 1.546, C11 1.543, H21 1.091, H22 1.088
C11: C10 1.543, C12 1.544, H23 1.087, H24 1.089
C12: C9 1.546, C11 1.544, H25 1.091, H26 1.088

atom	x (Å)	y (Å)	z (Å)
O1	1.751	-1.570	-1.878
C2	1.600	-0.728	-1.026
C3	0.318	-0.459	-0.286
C4	-0.179	0.947	-0.629
C5	-0.632	1.064	-2.074
C6	-1.064	2.459	-2.426
O7	-0.996	3.421	-1.706
O8	-1.548	2.527	-3.683
C9	0.567	-0.600	1.207
C10	0.904	-1.996	1.779
C11	0.040	-1.647	3.009
C12	-0.649	-0.556	2.161
H13	2.445	-0.072	-0.733
H14	-0.412	-1.207	-0.606
H15	-1.002	1.208	0.037
H16	0.611	1.676	-0.432
H17	0.160	0.782	-2.771
H18	-1.463	0.390	-2.286
H19	-1.789	3.450	-3.831
H20	1.317	0.128	1.529
H21	0.440	-2.777	1.175
H22	1.951	-2.246	1.938
H23	-0.584	-2.430	3.431
H24	0.643	-1.206	3.801
H25	-1.537	-0.947	1.663
H26	-0.894	0.391	2.637

C#Cc1cc(C(F)F)no1

Bonds of each atom but hydrogen, with their lengths:
C1: C2 1.205, H11 1.063
C2: C1 1.205, C3 1.414
C3: C2 1.414, C4 1.358, O10 1.353
C4: C3 1.358, C5 1.416, H12 1.073
C5: C4 1.416, C6 1.490, N9 1.308
C6: C5 1.490, F7 1.356, F8 1.356, H13 1.088
F7: C6 1.356
F8: C6 1.356
N9: C5 1.308, O10 1.379
O10: C3 1.353, N9 1.379

atom	x (Å)	y (Å)	z (Å)
C1	2.977	0.847	2.054
C2	1.995	0.714	1.368
C3	0.844	0.542	0.565
C4	0.175	-0.563	0.146
C5	-0.885	-0.021	-0.620
C6	-1.972	-0.730	-1.351
F7	-1.436	-1.571	-2.270
F8	-2.683	-1.494	-0.485
N9	-0.854	1.286	-0.658
O10	0.241	1.658	0.093
H11	3.842	0.964	2.660
H12	0.401	-1.592	0.351
H13	-2.646	-0.038	-1.851

Fc1cccc(CCc2ccccc2)c1

Bonds of each atom but hydrogen, with their lengths:
F1: C2 1.344
C2: F1 1.344, C3 1.382, C15 1.383
C3: C2 1.382, C4 1.392, H16 1.079
C4: C3 1.392, C5 1.389, H17 1.080
C5: C4 1.389, C6 1.396, H18 1.083
C6: C5 1.396, C7 1.503, C15 1.394
C7: C6 1.503, C8 1.540, H19 1.092, H20 1.092
C8: C7 1.540, C9 1.503, H21 1.090, H22 1.091
C9: C8 1.503, C10 1.395, C14 1.394
C10: C9 1.395, C11 1.390, H23 1.083
C11: C10 1.390, C12 1.391, H24 1.081
C12: C11 1.391, C13 1.390, H25 1.080
C13: C12 1.390, C14 1.390, H26 1.083
C14: C9 1.394, C13 1.390, H27 1.083
C15: C2 1.383, C6 1.394, H28 1.081

atom	x (Å)	y (Å)	z (Å)
F1	2.268	-2.812	-0.022
C2	1.868	-1.810	-0.823
C3	1.730	-2.056	-2.176
C4	1.314	-1.006	-2.990
C5	1.048	0.244	-2.446
C6	1.193	0.474	-1.077
C7	0.841	1.811	-0.488
C8	-0.667	1.943	-0.204
C9	-1.140	0.940	0.811
C10	-0.966	1.183	2.174
C11	-1.330	0.232	3.120
C12	-1.875	-0.982	2.714
C13	-2.058	-1.232	1.359
C14	-1.692	-0.278	0.416
C15	1.609	-0.575	-0.258
H16	1.950	-3.036	-2.570
H17	1.204	-1.168	-4.052
H18	0.730	1.054	-3.091
H19	1.143	2.604	-1.175
H20	1.390	1.959	0.444
H21	-0.867	2.954	0.152
H22	-1.216	1.811	-1.138
H23	-0.543	2.127	2.496
H24	-1.189	0.437	4.172
H25	-2.157	-1.724	3.446
H26	-2.481	-2.174	1.034
H27	-1.823	-0.483	-0.639
H28	1.719	-0.442	0.809

COCC1=C[C@H]1CN

Bonds of each atom but hydrogen, with their lengths:
C1: O2 1.414, H9 1.086, H10 1.092, H11 1.094
O2: C1 1.414, C3 1.414
C3: O2 1.414, C4 1.481, H12 1.089, H13 1.095
C4: C3 1.481, C5 1.297, C6 1.505
C5: C4 1.297, C6 1.508, H14 1.074
C6: C4 1.505, C5 1.508, C7 1.506, H15 1.089
C7: C6 1.506, N8 1.462, H16 1.092, H17 1.098
N8: C7 1.462, H18 1.014, H19 1.010

atom	x (Å)	y (Å)	z (Å)
C1	2.024	-0.202	-0.931
O2	1.738	-0.702	0.360
C3	1.339	0.323	1.249
C4	-0.014	0.837	0.933
C5	-0.854	1.794	0.687
C6	-1.435	0.402	0.693
C7	-1.786	-0.316	-0.584
N8	-1.427	-1.727	-0.453
H9	2.350	-1.044	-1.534
H10	1.143	0.253	-1.389
H11	2.822	0.545	-0.890
H12	1.332	-0.126	2.241
H13	2.067	1.141	1.239
H14	-1.062	2.844	0.595
H15	-2.024	0.082	1.551
H16	-2.861	-0.256	-0.764
H17	-1.286	0.195	-1.418
H18	-0.430	-1.809	-0.286
H19	-1.639	-2.237	-1.299

C=CO[C@H](C=C)/C=C\CCl

Bonds of each atom but hydrogen, with their lengths:
C1: C2 1.334, H11 1.078, H12 1.078
C2: C1 1.334, O3 1.359, H13 1.081
O3: C2 1.359, C4 1.427
C4: O3 1.427, C5 1.503, C7 1.501, H14 1.097
C5: C4 1.503, C6 1.330, H15 1.083
C6: C5 1.330, H16 1.080, H17 1.081
C7: C4 1.501, C8 1.333, H18 1.085
C8: C7 1.333, C9 1.488, H19 1.082
C9: C8 1.488, Cl10 1.800, H20 1.085, H21 1.086
Cl10: C9 1.800

atom	x (Å)	y (Å)	z (Å)
C1	-2.609	0.453	0.707
C2	-2.586	-0.404	-0.315
O3	-1.519	-0.813	-1.051
C4	-0.258	-0.228	-0.729
C5	0.621	-0.475	-1.923
C6	1.908	-0.808	-1.877
C7	0.274	-0.812	0.547
C8	1.032	-0.182	1.444
C9	1.485	1.231	1.328
Cl10	0.657	2.250	2.559
H11	-3.564	0.671	1.157
H12	-1.735	0.930	1.119
H13	-3.486	-0.880	-0.679
H14	-0.410	0.853	-0.623
H15	0.123	-0.331	-2.874
H16	2.477	-0.933	-2.786
H17	2.420	-0.965	-0.938
H18	0.006	-1.850	0.711
H19	1.347	-0.708	2.336
H20	1.268	1.671	0.360
H21	2.548	1.328	1.529